Calculated reaction energies (gas phase, 298.15 K, from a machine-learned potential, ±0.9 kcal/mol):

| reaction | type | ΔH (kcal/mol) | Gibbs energy of reaction (kcal/mol) |
| --- | --- | --- | --- |
| CSc1nc(C(N)=O)nc(C(F)(F)F)c1Cl + hydrogen chloride (Cl) → CSc1cc(C(F)(F)F)nc(C(N)=O)n1 + chlorine (ClCl) | reverse of the chlorination of the aromatic ring | 24.1 | 23.2 |